Electron affinities of radicals (calculated, isolated molecules, 298.15 K, ±1.9 kJ/mol):

{"radical": "COC(=O)[C](N)F", "anion": "COC(=O)[C-](N)F", "electron_affinity_kj_per_mol": 107}
{"radical": "C=CCCS[CH]C#N", "anion": "C=CCCS[CH-]C#N", "electron_affinity_kj_per_mol": 182}
{"radical": "CCC[CH]S(C)(=O)=O", "anion": "CCC[CH-]S(C)(=O)=O", "electron_affinity_kj_per_mol": 189}
{"radical": "[CH2]C(=O)OC(F)CC=C", "anion": "C=CCC(F)OC([CH2-])=O", "electron_affinity_kj_per_mol": 210}
{"radical": "[CH2]S(=O)(=O)CCCC", "anion": "[CH2-]S(=O)(=O)CCCC", "electron_affinity_kj_per_mol": 214}
{"radical": "C=Cc1ccc(C[O])o1", "anion": "C=Cc1ccc(C[O-])o1", "electron_affinity_kj_per_mol": 218}
{"radical": "CN=N[CH]C(=O)OC", "anion": "CN=N[CH-]C(=O)OC", "electron_affinity_kj_per_mol": 219}
{"radical": "FC1=CC=C(F)[N]1", "anion": "Fc1ccc(F)[n-]1", "electron_affinity_kj_per_mol": 223}
{"radical": "O=Cc1ccc([S])nn1", "anion": "O=Cc1ccc([S-])nn1", "electron_affinity_kj_per_mol": 329}